## Conformers (calculated, isolated molecules, atoms numbered as in the SMILES, hydrogens last, ±0.4 kJ/mol)

### O=C[C@H](/C=C\O)CO

conformer: shape | relative energy (kJ/mol)
1: O1-C2-C3-C4 125°; C2-C3-C4-C5 -92°; C4-C5-O6-H13 1°; C2-C3-C7-O8 56°; C3-C7-O8-H16 -63°; hydrogen bond O6-H···O8 1.70 Å; hydrogen bond O8-H···O1 2.01 Å | 0.00
2: O1-C2-C3-C4 70°; C2-C3-C4-C5 -57°; C4-C5-O6-H13 14°; C2-C3-C7-O8 -61°; C3-C7-O8-H16 168°; hydrogen bond O6-H···O1 1.80 Å | 15.81
3: O1-C2-C3-C4 118°; C2-C3-C4-C5 90°; C4-C5-O6-H13 175°; C2-C3-C7-O8 63°; C3-C7-O8-H16 -68°; hydrogen bond O8-H···O1 2.17 Å | 16.68
4: O1-C2-C3-C4 65°; C2-C3-C4-C5 -58°; C4-C5-O6-H13 16°; C2-C3-C7-O8 -177°; C3-C7-O8-H16 -62°; hydrogen bond O6-H···O1 1.80 Å | 17.13
5: O1-C2-C3-C4 -82°; C2-C3-C4-C5 67°; C4-C5-O6-H13 -19°; C2-C3-C7-O8 62°; C3-C7-O8-H16 179°; hydrogen bond O6-H···O1 1.90 Å | 17.94

### O=C[C@H](/C=C\O)c1ccc(Cl)cc1

1: O1-C2-C3-C4 -86°; C2-C3-C4-C5 66°; C4-C5-O6-H18 -17°; C2-C3-C7-C8 -107°; hydrogen bond O6-H···O1 1.90 Å | 0.00
2: O1-C2-C3-C4 20°; C2-C3-C4-C5 -31°; C4-C5-O6-H18 14°; C2-C3-C7-C8 84°; hydrogen bond O6-H···O1 1.73 Å | 2.70
3: O1-C2-C3-C4 -89°; C2-C3-C4-C5 69°; C4-C5-O6-H18 -20°; C2-C3-C7-C8 -35°; hydrogen bond O6-H···O1 1.95 Å | 4.75
4: O1-C2-C3-C4 2°; C2-C3-C4-C5 -171°; C4-C5-O6-H18 10°; C2-C3-C7-C8 -106° | 8.77